## Geometry, calculated (isolated molecules, Å, at the energy minimum)

14
C5H6F2S
H 2.8200 -0.7581 -1.6568
C -1.8869 2.0135 0.2053
H 0.5638 -1.7079 1.4042
C -0.0518 -1.6611 0.5063
H -0.7867 -2.4630 0.5603
C -0.7211 -0.3711 0.4243
H 1.6294 0.2961 -0.8722
F -0.9588 3.0032 0.1573
S 0.9646 -2.0182 -0.9502
F -2.6870 2.2661 1.2709
H 2.7065 -0.7317 0.1111
C 2.1393 -0.6627 -0.8147
C -1.2370 0.7153 0.3491
H -2.4943 2.0794 -0.6947

Structure: CSCC#CC(F)F

14
C5H7FS
C -0.0076 -0.8963 -1.4792
H 3.3380 -0.3199 0.0116
S 1.5982 -1.5654 -0.9685
C -2.0989 0.7590 1.6593
H 0.1419 -0.1517 -2.2615
C -0.7687 -0.3169 -0.3815
C -1.3643 0.1844 0.5398
F -2.0413 2.1434 1.6291
H 2.4569 0.6805 -1.1567
H 1.7637 0.3663 0.4564
C 2.3517 -0.0508 -0.3578
H -3.1477 0.4702 1.6201
H -1.6726 0.4308 2.6059
H -0.5492 -1.7336 -1.9170

Structure: CSCC#CCF

11
C4H5ClS
C -0.2439 1.2848 0.0156
H -0.8606 2.1638 0.1970
S -1.1644 0.2837 -1.1833
H -0.4252 -1.7514 -2.1048
H 0.9545 -0.6766 -1.8174
H 0.2055 -1.5576 -0.4589
C 0.0227 0.5837 1.2642
C 0.0204 -1.0508 -1.4031
C 0.2494 -0.0349 2.2731
H 0.6902 1.6190 -0.4356
Cl 0.5514 -0.8636 3.6532

Structure: CSCC#CCl

17
C6H8O2S
C 0.9503 -1.7720 0.7190
S -2.1770 2.1977 -0.9654
H -0.8995 2.9474 0.9364
O 0.4376 -1.0238 1.4902
H 0.9408 -3.8759 0.5101
H 0.0683 2.7772 -1.6002
C 0.5241 -0.3432 -1.0246
O 1.0585 -1.4868 -0.6393
C 0.0437 0.6817 -1.4252
C -1.5987 2.1375 0.7378
H 1.5737 -3.2798 2.0619
C -0.5919 1.9356 -1.8083
H -2.4753 2.2617 1.3687
H -0.8198 1.9430 -2.8729
C 1.5482 -3.1121 0.9919
H -1.1312 1.1784 0.9503
H 2.5480 -3.1665 0.5696

Structure: CSCC#COC(C)=O